**Vibrations, calculated (isolated molecules, harmonic)**

CC(=O)c1nncc(C[C@]2(C(=O)OC/C=N/O)CCC[C@@H]2CO)n1, C15H20N4O5

Frequencies (harmonic, cm-1): 12, 28, 32, 38, 52, 63, 67, 85, 99, 109, 141, 144, 146, 156, 182, 209, 212, 218, 247, 262, 270, 337, 348, 362, 378, 390, 396, 405, 426, 426, 442, 476, 502, 517, 561, 583, 598, 606, 624, 647, 681, 737, 751, 798, 822, 858, 871, 900, 912, 921, 938, 944, 950, 960, 984, 988, 1010, 1018, 1024, 1035, 1047, 1052, 1063, 1085, 1107, 1120, 1144, 1154, 1160, 1179, 1196, 1206, 1212, 1217, 1269, 1275, 1280, 1293, 1302, 1312, 1320, 1335, 1353, 1358, 1361, 1372, 1379, 1394, 1403, 1404, 1451, 1453, 1460, 1466, 1474, 1480, 1489, 1496, 1498, 1512, 1537, 1564, 1596, 1698, 1775, 1794, 3011, 3017, 3028, 3034, 3050, 3052, 3058, 3062, 3096, 3103, 3112, 3118, 3127, 3131, 3159, 3170, 3173, 3192, 3783, 3841
Zero-point energy: 222.0 kcal/mol
Entropy at 298.15 K (vibrations below 60 cm^-1 counted as 60): 682.1 J/(mol K)
Rotational constants (GHz): 0.273, 0.198, 0.135

C(=C\c1ccccc1)/CCCc1ccccc1, C17H18

Frequencies (harmonic, cm-1): 14, 16, 37, 58, 77, 92, 146, 187, 235, 265, 330, 338, 365, 409, 410, 413, 459, 490, 527, 581, 611, 627, 628, 702, 711, 746, 754, 770, 811, 838, 854, 856, 861, 890, 928, 930, 950, 986, 987, 993, 1004, 1005, 1016, 1018, 1025, 1049, 1051, 1080, 1086, 1099, 1115, 1171, 1172, 1185, 1191, 1199, 1200, 1233, 1236, 1294, 1306, 1325, 1329, 1342, 1355, 1361, 1375, 1388, 1391, 1482, 1483, 1486, 1492, 1495, 1532, 1533, 1626, 1632, 1650, 1653, 1707, 3024, 3030, 3039, 3069, 3080, 3088, 3131, 3139, 3166, 3170, 3170, 3180, 3184, 3189, 3192, 3198, 3206, 3208
Zero-point energy: 188.3 kcal/mol
Entropy at 298.15 K (vibrations below 60 cm^-1 counted as 60): 518.8 J/(mol K)
Rotational constants (GHz): 0.887, 0.230, 0.194

CCOc1cnc(C(=O)N(Cn2cncn2)[Si](C)(C)C)nn1, C12H19N7O2Si

Frequencies (harmonic, cm-1): 24, 25, 35, 40, 49, 71, 81, 102, 113, 123, 147, 155, 160, 172, 186, 192, 202, 206, 240, 251, 255, 260, 277, 282, 331, 362, 387, 409, 429, 460, 510, 551, 604, 640, 649, 651, 691, 692, 704, 706, 709, 749, 779, 786, 797, 820, 837, 844, 863, 873, 875, 893, 899, 907, 935, 960, 970, 1023, 1038, 1060, 1071, 1132, 1134, 1150, 1165, 1186, 1224, 1232, 1282, 1292, 1296, 1306, 1309, 1312, 1315, 1338, 1362, 1382, 1400, 1408, 1421, 1441, 1455, 1456, 1461, 1466, 1471, 1475, 1480, 1488, 1496, 1498, 1507, 1527, 1547, 1565, 1617, 1721, 3028, 3028, 3030, 3055, 3066, 3095, 3104, 3105, 3107, 3112, 3129, 3133, 3134, 3137, 3145, 3156, 3186, 3270, 3277
Zero-point energy: 202.6 kcal/mol
Entropy at 298.15 K (vibrations below 60 cm^-1 counted as 60): 673.0 J/(mol K)
Rotational constants (GHz): 0.629, 0.132, 0.119